Electron affinities of radicals (computed, gas phase, 298.15 K, ±0.6 kcal/mol):

radical: anion; electron affinity (kcal/mol)
- O=C([CH]C(F)(F)F)C=CCc1ccccc1: O=C(C=CCc1ccccc1)[CH-]C(F)(F)F; 66.5